Geometry and vibrations, calculated (gas phase, Å, at the energy minimum)

COC(=O)N[C@@H](Cc1ccccc1)C(=O)O, C11H13NO4:

Harmonic vibrations (cm^-1): 15, 36, 50, 72, 79, 90, 123, 132, 162, 185, 240, 278, 321, 377, 384, 413, 423, 461, 496, 558, 578, 608, 629, 648, 713, 730, 746, 778, 794, 809, 862, 887, 935, 949, 979, 989, 1006, 1019, 1028, 1051, 1096, 1104, 1171, 1173, 1190, 1190, 1200, 1226, 1236, 1238, 1257, 1280, 1326, 1339, 1364, 1389, 1426, 1477, 1489, 1496, 1497, 1512, 1534, 1561, 1633, 1655, 1779, 1819, 3062, 3065, 3072, 3124, 3146, 3171, 3175, 3177, 3186, 3196, 3207, 3640, 3771
Zero-point energy: 6.341 eV
Entropy at 298.15 K (vibrations below 60 cm^-1 counted as 60): 527.3 J/(mol K)
Rotational constants (GHz): 0.699, 0.396, 0.297

29
C11H13NO4
O -2.117 -1.696 -1.001
C -1.231 0.548 -0.983
H -2.007 -1.531 -3.269
C -1.412 1.542 1.218
C 1.167 -0.277 -0.900
O -1.633 1.214 2.506
C 2.512 -1.291 0.838
H 2.533 -3.203 -1.955
C 1.696 -0.259 0.391
H -0.675 2.844 3.366
H -2.419 3.033 3.124
H -1.827 1.370 -1.383
H 2.916 -1.261 1.840
H 1.088 -1.366 -2.746
C 2.812 -2.358 -0.002
C 2.297 -2.382 -1.293
N -1.445 0.445 0.433
C -1.634 2.332 3.395
H -1.639 -0.459 0.830
O -1.206 2.670 0.823
C 0.243 0.814 -1.361
O -1.682 -0.679 -2.950
H 0.508 1.765 -0.901
H -1.816 1.917 4.379
H 1.473 0.575 1.044
H 3.448 -3.160 0.344
H 0.298 0.934 -2.442
C 1.481 -1.348 -1.737
C -1.729 -0.734 -1.608

COC(=O)N[C@@H](Cl)C(=O)O, C4H6ClNO4:

Harmonic vibrations (cm^-1): 48, 66, 70, 121, 132, 166, 177, 270, 314, 360, 384, 540, 560, 593, 635, 676, 740, 792, 809, 920, 1008, 1083, 1171, 1190, 1207, 1229, 1256, 1285, 1341, 1428, 1480, 1498, 1511, 1554, 1804, 1828, 3070, 3155, 3169, 3185, 3622, 3768
Zero-point energy: 3.113 eV
Entropy at 298.15 K (vibrations below 60 cm^-1 counted as 60): 435.6 J/(mol K)
Rotational constants (GHz): 2.101, 0.620, 0.546

16
C4H6ClNO4
H -1.666 0.231 0.910
H 2.454 2.541 -0.644
H 2.909 1.850 0.925
N -0.034 -0.401 -0.165
H 3.792 1.363 -0.548
C -1.949 -1.785 0.140
H -3.410 -2.749 0.777
O 1.964 0.541 -0.380
C -1.420 -0.369 0.043
Cl -2.339 0.390 -1.333
H 0.342 -1.133 -0.745
C 2.832 1.655 -0.141
O -3.109 -1.831 0.799
C 0.716 0.722 0.071
O -1.390 -2.736 -0.332
O 0.308 1.711 0.625